**Conformers, computed (gas phase, atoms numbered as in the SMILES, hydrogens last, machine-learned potential, ±0.4 kJ/mol)**

CCc1cccc(C2CC2)c1S

conformer  shape                                                   relative energy (kJ/mol)
1          C1-C2-C3-C4 98°; C6-C7-C8-C9 29°; C7-C11-S12-H26 22°    0.00
2          C1-C2-C3-C4 94°; C6-C7-C8-C9 -34°; C7-C11-S12-H26 -11°  0.50
3          C1-C2-C3-C4 -2°; C6-C7-C8-C9 101°; C7-C11-S12-H26 14°   2.06

CCc1cccc(CN)c1Br

conformer  shape                                                  relative energy (kJ/mol)
1          C1-C2-C3-C4 95°; C6-C7-C8-N9 103°; C7-C8-N9-H22 63°    0.00
2          C1-C2-C3-C4 -95°; C6-C7-C8-N9 103°; C7-C8-N9-H22 -55°  0.10
3          C1-C2-C3-C4 0°; C6-C7-C8-N9 103°; C7-C8-N9-H22 62°     2.48
4          C1-C2-C3-C4 96°; C6-C7-C8-N9 -6°; C7-C8-N9-H22 -73°    3.10
5          C1-C2-C3-C4 -94°; C6-C7-C8-N9 -1°; C7-C8-N9-H22 -59°   3.89

CCc1cccc(N)c1O

conformer  shape                                                  relative energy (kJ/mol)
1          C1-C2-C3-C4 102°; C6-C7-N8-H19 23°; C7-C9-O10-H21 11°  0.00
2          C1-C2-C3-C4 -101°; C6-C7-N8-H19 30°; C7-C9-O10-H21 8°  0.23
3          C1-C2-C3-C4 1°; C6-C7-N8-H19 87°; C7-C9-O10-H21 -7°    2.76
4          C1-C2-C3-C4 3°; C6-C7-N8-H19 84°; C7-C9-O10-H21 15°    22.20

CCc1cccc(O)c1C(N)=O

conformer  shape                                                                                                           relative energy (kJ/mol)
1          C1-C2-C3-C4 79°; C6-C7-O8-H21 171°; C7-C9-C10-N11 -153°; C9-C10-N11-H22 171°; hydrogen bond O8-H···O12 1.68 Å   0.00
2          C1-C2-C3-C4 112°; C6-C7-O8-H21 -170°; C7-C9-C10-N11 147°; C9-C10-N11-H22 -16°; hydrogen bond O8-H···O12 1.72 Å  1.82
3          C1-C2-C3-C4 85°; C6-C7-O8-H21 178°; C7-C9-C10-N11 43°; C9-C10-N11-H22 34°                                       12.95
4          C1-C2-C3-C4 84°; C6-C7-O8-H21 -2°; C7-C9-C10-N11 44°; C9-C10-N11-H22 -24°                                       17.49
5          C1-C2-C3-C4 11°; C6-C7-O8-H21 -177°; C7-C9-C10-N11 -44°; C9-C10-N11-H22 -172°                                   17.72

CCc1cccc(OC)c1C=O

conformer  shape                                                  relative energy (kJ/mol)
1          C1-C2-C3-C4 -95°; C6-C7-O8-C9 0°; C7-C10-C11-O12 169°  0.00
2          C1-C2-C3-C4 0°; C6-C7-O8-C9 0°; C7-C10-C11-O12 -180°   4.44

CCc1cccc(OC)c1OC(C)=O

conformer  shape                                                                           relative energy (kJ/mol)
1          C1-C2-C3-C4 99°; C6-C7-O8-C9 4°; C7-C10-O11-C12 75°; C10-O11-C12-C13 -174°      0.00
2          C1-C2-C3-C4 3°; C6-C7-O8-C9 4°; C7-C10-O11-C12 77°; C10-O11-C12-C13 -175°       3.02
3          C1-C2-C3-C4 102°; C6-C7-O8-C9 -103°; C7-C10-O11-C12 85°; C10-O11-C12-C13 -175°  11.18